Geometry (computed, isolated molecules, Å, at the energy minimum)

23
C11H10O2
C -0.77 0.41 -0.83
C 3.17 0.08 0.45
C -2.53 2.03 0.61
H -4.06 1.27 -0.70
C 1.90 -2.24 0.08
C -0.30 1.20 0.22
H 1.91 0.93 -1.22
C -1.18 2.00 0.94
C -2.13 0.45 -1.15
H 0.29 -3.57 0.77
H -0.79 2.60 1.75
H 2.67 -2.98 0.29
H -3.20 2.66 1.18
C 2.31 -0.85 0.11
H -0.11 -0.23 -1.39
O 1.00 -2.60 -0.98
H 4.09 0.37 0.91
C 1.93 0.55 -0.20
H -2.49 -0.16 -1.97
O 1.00 1.22 0.63
C -3.01 1.25 -0.44
C 0.50 -2.60 0.35
H -0.21 -1.81 0.57
SMILES: C1=C([C@H]2CO2)[C@H]1Oc1ccccc1